Reaction enthalpies from bond strengths (computed, isolated molecules, 298.15 K, bond dissociation enthalpies in kJ/mol, machine-learned potential, ±2 kJ/mol)

CC(=O)Oc1ccc(CO)o1 + ClCl → CC(=O)Oc1ccc(C(O)Cl)o1 + Cl: ΔH -132.2 kJ/mol
  broken: C-H in CC(=O)Oc1ccc(CO)o1 339.8, Cl-Cl in ClCl 242.0
  formed: C-Cl in CC(=O)Oc1ccc(C(O)Cl)o1 282.9, H-Cl in Cl 431.1